**Computed conformers (gas phase, atoms numbered as in the SMILES, hydrogens last, ±0.1 kcal/mol)**

CC(=O)N[C@H]1CC[C@@H]1OC(F)(F)F

conformer: shape, ΔE (kcal/mol)
1: C1-C2-N4-C5 -178°; C2-N4-C5-C6 -56°; C7-C8-O9-C10 173°; C8-O9-C10-F11 -60°, 0.00
2: C1-C2-N4-C5 179°; C2-N4-C5-C6 -55°; C7-C8-O9-C10 90°; C8-O9-C10-F11 -57°, 0.25
3: C1-C2-N4-C5 173°; C2-N4-C5-C6 64°; C7-C8-O9-C10 164°; C8-O9-C10-F11 176°, 1.12
4: C1-C2-N4-C5 174°; C2-N4-C5-C6 133°; C7-C8-O9-C10 163°; C8-O9-C10-F11 176°, 1.31
5: C1-C2-N4-C5 -177°; C2-N4-C5-C6 110°; C7-C8-O9-C10 85°; C8-O9-C10-F11 -57°, 1.38

CC(=O)N[C@H]1CC[C@@H]1S(C)(=O)=O

1: C1-C2-N4-C5 -172°; C2-N4-C5-C6 -58°; C7-C8-S9-C10 78°, 0.00
2: C1-C2-N4-C5 -171°; C2-N4-C5-C6 -59°; C7-C8-S9-C10 74°, 0.00
3: C1-C2-N4-C5 -178°; C2-N4-C5-C6 -172°; C7-C8-S9-C10 -175°, 0.79
4: C1-C2-N4-C5 175°; C2-N4-C5-C6 -56°; C7-C8-S9-C10 178°, 0.81
5: C1-C2-N4-C5 170°; C2-N4-C5-C6 62°; C7-C8-S9-C10 75°, 1.95

CC(=O)N[C@H]1CC[C@H]1c1ccc([N+](=O)[O-])cc1

1: C1-C2-N4-C5 171°; C2-N4-C5-C6 -178°; C7-C8-C9-C10 13°; C11-C12-N13-O14 1°, 0.00
2: C1-C2-N4-C5 175°; C2-N4-C5-C6 158°; C7-C8-C9-C10 158°; C11-C12-N13-O14 -1°, 1.36
3: C1-C2-N4-C5 175°; C2-N4-C5-C6 77°; C7-C8-C9-C10 7°; C11-C12-N13-O14 -178°, 2.58